**Geometry, calculated (gas phase, Å, at the energy minimum)**

**CC(=O)NCNC(=O)[C@H](N)c1ccc(Cl)cc1, C11H14ClN3O2**

Rotational constants (GHz): 0.599, 0.307, 0.244

31
C11H14ClN3O2
C 0.3551 0.8191 -2.8173
N -0.4916 1.6498 -1.9914
H -0.8061 -1.8657 0.1505
C 1.7199 -0.0652 -1.0461
C 1.2884 -0.1063 2.1475
H -1.9242 1.5894 0.5582
C -0.4623 -1.2823 0.9926
C -1.3676 -0.9136 1.9819
H -2.4030 -1.2151 1.9222
H -2.1374 2.9817 -0.5136
C 1.8474 -1.2118 -0.0419
H 0.7125 0.8797 3.9733
Cl -2.0573 0.3347 4.2740
H 2.2498 -2.7760 -1.2953
H -3.3826 1.7106 -0.4291
C -2.3168 1.9143 -0.4065
H -0.0333 2.3658 -1.4536
C -0.9308 -0.1369 3.0455
C 0.8727 -0.8877 1.0708
O 2.2637 1.0094 -0.8498
H 2.3175 0.2213 2.2020
O -2.0764 0.0455 -1.8893
N 0.9019 -0.3089 -2.0964
H -0.2289 0.4341 -3.6463
C -1.6431 1.1132 -1.4884
H 1.1687 1.4342 -3.1873
C 0.3930 0.2731 3.1390
N 1.5169 -2.4898 -0.6600
H 1.4301 -3.2060 0.0485
H 2.8628 -1.1516 0.3573
H 0.3610 -1.1591 -2.0511

**CC(=O)NCNC(=O)[C@H](N)c1ccc(F)cc1, C11H14FN3O2**

Rotational constants (GHz): 0.614, 0.383, 0.291

31
C11H14FN3O2
N 1.3925 -1.9850 1.7217
O 2.0421 1.3145 -1.4686
C -0.0569 2.2504 -2.1411
H 1.8519 -2.0001 2.6228
C 0.1434 -1.2343 1.7972
C -2.1482 -1.6361 -1.7894
N 0.9067 2.5051 0.0779
C 0.4132 0.2648 1.9223
C -0.6602 -1.4200 0.5279
H 2.8189 2.2114 0.8103
H 1.0492 -1.3900 -0.7767
H -0.6855 1.3615 -2.1972
H -3.8859 -1.6475 -0.5472
C -0.7702 -1.5701 -1.8851
H -0.4894 -1.4962 2.6487
C 1.7929 2.0699 1.1325
H 0.3682 2.4285 -3.1244
H 1.2036 -2.9432 1.4592
C -0.0274 -1.4588 -0.7151
C -2.8080 -1.5946 -0.5747
H -0.6699 3.0979 -1.8434
H -0.2949 -1.5979 -2.8544
H 2.1720 -0.0157 0.9817
N 1.6199 0.6740 1.4670
H -0.0162 2.7919 0.3564
C -2.0508 -1.4839 0.5856
F -2.8723 -1.7417 -2.9161
C 1.0609 1.9755 -1.1710
H -2.5475 -1.4356 1.5448
H 1.5902 2.6761 2.0095
O -0.4422 1.0292 2.3390

**CC(=O)NCNC(=O)[C@H](N)c1ccccc1, C11H15N3O2**

Rotational constants (GHz): 0.832, 0.315, 0.261

31
C11H15N3O2
H -2.0590 1.9320 2.1349
H -0.0725 0.6072 -0.6625
C -0.8064 2.2440 0.4782
C 2.3107 -1.3843 -3.1050
H 2.6129 -1.4650 -4.1395
H 2.3804 -2.1717 2.0649
H -0.2278 2.9125 1.1081
N -0.0393 1.0429 0.2433
H -0.2903 -2.1096 -1.0582
C 2.7902 -0.7192 -0.8352
H -1.0000 2.7070 -0.4835
H 3.4547 -0.2944 -0.0966
O -2.9843 1.1847 -0.7617
C 0.6809 -1.7442 -1.3697
H 4.1469 -0.4683 -2.4735
C 1.0631 -1.8462 -2.7049
C 1.5365 -1.1755 -0.4279
C 3.1733 -0.8237 -2.1662
O 0.4067 0.7940 2.4369
N 2.1772 -1.1896 1.9443
C -3.0738 1.3979 0.4355
H 1.8978 -0.8031 2.8379
H -4.6504 0.0707 0.9424
C -4.3123 1.0634 1.2256
H 0.3906 -2.2905 -3.4248
H -5.0926 1.7733 0.9575
C 0.4700 0.3658 1.2926
H 0.2512 -1.7066 1.1706
H -4.1526 1.1073 2.3003
C 1.0853 -1.0085 1.0038
N -2.0670 1.9977 1.1325

**CC(=O)O[C@H](N)C(=O)NCC(=O)O, C6H10N2O5**

Rotational constants (GHz): 1.805, 0.372, 0.352

23
C6H10N2O5
H 1.9492 -1.6059 0.7341
H 2.9898 -0.8276 -0.4351
H -1.9727 -0.2926 -0.8417
H -2.7650 3.0258 2.0231
H -1.2360 2.7176 2.8377
H 3.1907 -4.2014 -1.2259
C 0.5771 0.5185 -0.1780
N -1.5008 0.3251 -1.4880
O 1.1998 1.0017 0.7493
O 3.1964 -3.3945 -0.6961
O -1.2726 2.0164 0.2420
C 2.0528 -1.3760 -0.3281
C -2.1224 2.2435 2.4188
C 2.1472 -2.6617 -1.0996
H -2.1834 0.8221 -2.0398
H -0.2715 1.9712 -1.4790
N 0.9348 -0.6151 -0.8074
H 0.3393 -1.0050 -1.5206
H -2.6334 1.6753 3.1876
C -1.6830 1.3259 1.3231
O -1.6792 0.1202 1.3747
O 1.3892 -3.0065 -1.9673
C -0.6463 1.2229 -0.7837

**CC(=O)O[C@H](N)C(=O)NCC(F)(F)F, C6H9F3N2O3**

Rotational constants (GHz): 1.307, 0.372, 0.351

23
C6H9F3N2O3
H -1.8516 2.8436 -1.3304
H 2.4190 -2.1675 2.6201
C 0.9760 -1.7086 1.1385
N -0.9704 0.9884 -0.9246
C -0.9465 0.0964 0.0955
F 1.1578 2.7091 -0.0820
O 1.6147 -0.8627 0.5631
H 0.8601 -1.2381 -1.5135
F 0.0285 4.4387 -0.7056
F 0.6342 2.9572 -2.1552
H -1.4031 2.5282 0.3620
C 0.1958 3.1266 -0.8976
C -0.7906 -1.3617 -0.3669
C 1.3911 -2.4191 2.3862
O -0.2333 -2.1290 0.7121
H -1.7946 -1.7688 -0.4702
C -1.1074 2.3936 -0.6755
N -0.1196 -1.4643 -1.6233
O -1.1184 0.3800 1.2619
H 0.7368 -2.1005 3.1959
H -0.7438 0.6419 -1.8420
H 1.2753 -3.4932 2.2651
H -0.2100 -2.3900 -2.0138